Computed reaction thermochemistry (isolated molecules, 298.15 K, ±0.02 eV):

reaction	type	heat of reaction (eV)	Gibbs energy of reaction (eV)
C=CC(Cl)OC(C)=O + ClCl ⇌ C=CC(Cl)OC(=O)CCl + Cl	chlorination of a saturated carbon	-0.958	-0.913
C=CC(Cl)OC(C)=O + C ⇌ C=C + CC(=O)OC(C)Cl	exchange of groups with methane	0.108	0.080
C=CC(Cl)OC(C)=O + C ⇌ C=CC + CC(=O)OCCl	exchange of groups with methane	0.293	0.190
C=CC(Cl)OC(C)=O + O ⇌ C=CC(O)OC(C)=O + Cl	exchange of chlorine for hydroxyl	-0.127	-0.077
C=CC(Cl)OC(C)=O + Cl ⇌ CC(=O)OC(Cl)C(C)Cl	addition of hydrogen chloride to the C=C bond	-0.771	-0.290
C=CC(Cl)OC(C)=O + O ⇌ CC(=O)OC(Cl)CCO	addition of water to the C=C bond	-0.477	0.009
C=CC(Cl)OC(C)=O + Br ⇌ CC(=O)OC(Cl)CCBr	addition of hydrogen bromide to the C=C bond	-0.815	-0.328
C=CC(Cl)OC(C)=O + [H][H] ⇌ CCC(Cl)OC(C)=O	hydrogenation of the C=C bond	-1.424	-1.043
NCCCCCCF + ClCl ⇌ NCCC(Cl)CCCF + Cl	chlorination of a saturated carbon	-1.399	-1.313
NCCCCCCF + C ⇌ CCCCF + CCCN	exchange of groups with methane	0.098	0.026
NCCCCCCF + C ⇌ CCCCCN + CCF	exchange of groups with methane	0.091	0.016
NCCCCCCF + ClCl ⇌ NCCCCC(Cl)CF + Cl	chlorination of a saturated carbon	-1.310	-1.261
C1Cc2nonc2CS1 + ClCl ⇌ ClC1CSCc2nonc21 + Cl	chlorination of a saturated carbon	-1.141	-1.119
C1Cc2nonc2CS1 + ClCl ⇌ ClC1Cc2nonc2CS1 + Cl	chlorination of a saturated carbon	-1.225	-1.194
C1Cc2nonc2CS1 + OO ⇌ O=S1CCc2nonc2C1 + O	oxidation of the sulfur atom with hydrogen peroxide	-2.205	-2.143